# Geometry, calculated (gas phase, Å, at the energy minimum)

40
C11H21NO6S
H -2.6288 -1.0332 0.1270
O -2.1373 -0.2357 -0.0959
H -1.7088 -0.0429 2.3954
C -0.0414 0.8518 0.1033
C -1.2530 -2.1286 2.2765
H 0.3781 2.6854 -2.8375
H -2.6362 -3.3777 1.6692
H 2.2591 1.0749 -3.4499
C 2.1060 0.1042 -2.9893
C -0.6717 2.0857 0.7710
H 1.6051 2.4559 -1.5864
H 2.3280 -0.6839 -3.7062
O -2.4720 -2.4361 1.5855
H 0.0175 -0.4229 2.4475
C -0.1014 3.5669 -0.9360
H 2.6861 -0.0220 -2.0832
N 1.2853 0.7676 0.7065
C 0.5301 2.4729 -1.7785
C -0.1693 -3.0798 1.8650
C 0.5179 -3.8187 2.7354
H -1.4118 -2.2290 3.3547
H 1.7627 1.6489 0.5548
O 0.1986 -1.4477 -2.1428
H 0.3938 4.5215 -1.0969
C -0.8431 -0.4075 0.4653
S 0.3846 -0.1173 -2.6470
O -0.3122 0.2815 -3.8400
H 0.3201 -3.7590 3.7982
H 0.0302 -3.1614 0.8016
H -1.1681 1.1690 -1.6677
O 2.0936 -0.1967 0.0216
C -0.1029 1.1274 -1.4237
H -1.1620 3.6727 -1.1935
H -0.3450 -1.2421 -0.0260
H -0.6093 1.9857 1.8517
O 0.0253 3.2746 0.4437
H 1.2939 -4.4971 2.4122
C -0.9277 -0.6731 1.9659
H 2.2067 -0.8895 0.6770
H -1.7206 2.1552 0.4716
SMILES: C=C[C@H](O)C[C@@H](O)[C@]1(NO)COCC[C@H]1S(C)(=O)=O

31
C12H13FN2OS2
C -1.9755 1.1968 -1.8025
H 1.0894 -3.5570 -1.0907
S 0.0128 -2.8575 -1.4710
O 1.3611 -0.2811 2.0359
H 2.6178 2.7516 0.2031
F -3.8889 0.7451 1.1883
H 3.8942 0.0835 1.0290
H 2.3074 -1.6890 0.0320
S 0.0392 0.3042 -2.9950
C 1.7175 0.2353 0.7505
N -1.8775 1.9002 -2.9853
C 3.3979 2.0501 0.4694
H 1.8321 -0.5617 -1.2292
H 0.0369 -2.0020 0.7617
C -0.9257 -0.5511 -0.4449
C 3.1094 0.7828 0.7609
H -2.8788 -0.9508 2.3389
C -2.9297 0.5895 0.2589
N -0.8858 1.5536 -3.7006
C -2.9825 1.3869 -0.8522
H -1.1129 -1.0304 2.3698
H 1.5459 0.4016 2.6850
C -1.9979 -1.2034 1.7588
H -2.0408 -2.2659 1.5197
C -0.9675 0.2414 -1.6092
C 1.5800 -0.9173 -0.2302
H 4.4140 2.4165 0.4787
C -1.9365 -0.3825 0.4999
H -3.7631 2.1190 -0.9892
C 0.1849 -1.5431 -0.2088
H 1.0228 1.0346 0.4683
SMILES: C=C[C@H](O)C[C@H](S)c1c(C)c(F)cc2nnsc12